**Proton affinities, calculated (gas phase, 298.15 K, machine-learned potential, ±0.017 eV)**

**N=CBr**

ion formed: atom; proton affinity (eV)
[NH2+]=CBr: N; 8.698

**N=CC1CCC1**

[NH2+]=CC1CCC1: N; 9.609

**N=CCC(=O)O**

[NH2+]=CCC(=O)O: N; 9.491

**N=CCCO**

[NH2+]=CCCO: N; 9.630

**N=CCCl**

[NH2+]=CCCl: N; 9.200

**N=CCN**

NCC=[NH2+]: N; 9.730
N=CC[NH3+]: N; 9.610